**Computed enthalpies of homolysis (isolated molecules, 298.15 K, some bonds left out, ±3 kJ/mol)**

COC(=O)c1ccc2c(C(C)C)c[nH]c2c1:

{"bond": "C-O", "radicals_formed": "[CH3] + CC(C)c1c[nH]c2cc(C([O])=O)ccc12", "enthalpy_of_homolysis_kj_per_mol": 362.7}
{"bond": "C-O", "radicals_formed": "C[O] + CC(C)c1c[nH]c2cc([C]=O)ccc12", "enthalpy_of_homolysis_kj_per_mol": 417.8}
{"bond": "C-C", "radicals_formed": "CO[C]=O + CC(C)c1c[nH]c2c[c]ccc12", "enthalpy_of_homolysis_kj_per_mol": 454.8}
{"bond": "C-C", "radicals_formed": "COC(=O)c1ccc2[c]c[nH]c2c1 + C[CH]C", "enthalpy_of_homolysis_kj_per_mol": 451.7}
{"bond": "C-C", "radicals_formed": "C[CH]c1c[nH]c2cc(C(=O)OC)ccc12 + [CH3]", "enthalpy_of_homolysis_kj_per_mol": 318.5}
{"bond": "C-H", "radicals_formed": "[CH2]OC(=O)c1ccc2c(C(C)C)c[nH]c2c1 + [H]", "enthalpy_of_homolysis_kj_per_mol": 413.8}
{"bond": "C-H", "radicals_formed": "COC(=O)c1[c]cc2c(C(C)C)c[nH]c2c1 + [H]", "enthalpy_of_homolysis_kj_per_mol": 476.5}
{"bond": "C-H", "radicals_formed": "COC(=O)c1c[c]c2c(C(C)C)c[nH]c2c1 + [H]", "enthalpy_of_homolysis_kj_per_mol": 470.1}
{"bond": "C-H", "radicals_formed": "COC(=O)c1ccc2c([C](C)C)c[nH]c2c1 + [H]", "enthalpy_of_homolysis_kj_per_mol": 364.1}
{"bond": "C-H", "radicals_formed": "[CH2]C(C)c1c[nH]c2cc(C(=O)OC)ccc12 + [H]", "enthalpy_of_homolysis_kj_per_mol": 424.3}
{"bond": "C-H", "radicals_formed": "COC(=O)c1ccc2c(C(C)C)[c][nH]c2c1 + [H]", "enthalpy_of_homolysis_kj_per_mol": 498.4}
{"bond": "N-H", "radicals_formed": "COC(=O)c1ccc2c(c1)[N]C=C2C(C)C + [H]", "enthalpy_of_homolysis_kj_per_mol": 381.2}
{"bond": "C-H", "radicals_formed": "COC(=O)c1[c]c2[nH]cc(C(C)C)c2cc1 + [H]", "enthalpy_of_homolysis_kj_per_mol": 476.7}

COC(=O)c1ccc2c(C(N)=O)c[nH]c2c1:

{"bond": "C-O", "radicals_formed": "[CH3] + NC(=O)c1c[nH]c2cc(C([O])=O)ccc12", "enthalpy_of_homolysis_kj_per_mol": 365.8}
{"bond": "C-O", "radicals_formed": "C[O] + NC(=O)c1c[nH]c2cc([C]=O)ccc12", "enthalpy_of_homolysis_kj_per_mol": 420.1}
{"bond": "C-C", "radicals_formed": "CO[C]=O + NC(=O)c1c[nH]c2c[c]ccc12", "enthalpy_of_homolysis_kj_per_mol": 456.6}
{"bond": "C-C", "radicals_formed": "COC(=O)c1ccc2[c]c[nH]c2c1 + N[C]=O", "enthalpy_of_homolysis_kj_per_mol": 457.4}
{"bond": "C-N", "radicals_formed": "COC(=O)c1ccc2c([C]=O)c[nH]c2c1 + [NH2]", "enthalpy_of_homolysis_kj_per_mol": 404.2}
{"bond": "C-H", "radicals_formed": "[CH2]OC(=O)c1ccc2c(C(N)=O)c[nH]c2c1 + [H]", "enthalpy_of_homolysis_kj_per_mol": 414.7}
{"bond": "C-H", "radicals_formed": "COC(=O)c1[c]cc2c(C(N)=O)c[nH]c2c1 + [H]", "enthalpy_of_homolysis_kj_per_mol": 477.2}
{"bond": "C-H", "radicals_formed": "COC(=O)c1c[c]c2c(C(N)=O)c[nH]c2c1 + [H]", "enthalpy_of_homolysis_kj_per_mol": 466.1}
{"bond": "N-H", "radicals_formed": "COC(=O)c1ccc2c(C([NH])=O)c[nH]c2c1 + [H]", "enthalpy_of_homolysis_kj_per_mol": 455.2}
{"bond": "C-H", "radicals_formed": "COC(=O)c1ccc2c(C(N)=O)[c][nH]c2c1 + [H]", "enthalpy_of_homolysis_kj_per_mol": 496.1}
{"bond": "N-H", "radicals_formed": "COC(=O)c1ccc2c(c1)[N]C=C2C(N)=O + [H]", "enthalpy_of_homolysis_kj_per_mol": 395.0}
{"bond": "C-H", "radicals_formed": "COC(=O)c1[c]c2[nH]cc(C(N)=O)c2cc1 + [H]", "enthalpy_of_homolysis_kj_per_mol": 480.1}

COC(=O)c1ccc2c(C3CC3)c[nH]c2c1:

{"bond": "C-O", "radicals_formed": "[CH3] + [O]C(=O)c1ccc2c(C3CC3)c[nH]c2c1", "enthalpy_of_homolysis_kj_per_mol": 362.6}
{"bond": "C-O", "radicals_formed": "C[O] + O=[C]c1ccc2c(C3CC3)c[nH]c2c1", "enthalpy_of_homolysis_kj_per_mol": 417.7}
{"bond": "C-C", "radicals_formed": "CO[C]=O + [c]1ccc2c(C3CC3)c[nH]c2c1", "enthalpy_of_homolysis_kj_per_mol": 456.9}
{"bond": "C-C", "radicals_formed": "COC(=O)c1ccc2[c]c[nH]c2c1 + [CH]1CC1", "enthalpy_of_homolysis_kj_per_mol": 500.4}
{"bond": "C-H", "radicals_formed": "[CH2]OC(=O)c1ccc2c(C3CC3)c[nH]c2c1 + [H]", "enthalpy_of_homolysis_kj_per_mol": 413.8}
{"bond": "C-H", "radicals_formed": "COC(=O)c1[c]cc2c(C3CC3)c[nH]c2c1 + [H]", "enthalpy_of_homolysis_kj_per_mol": 476.5}
{"bond": "C-H", "radicals_formed": "COC(=O)c1c[c]c2c(C3CC3)c[nH]c2c1 + [H]", "enthalpy_of_homolysis_kj_per_mol": 472.0}
{"bond": "C-H", "radicals_formed": "COC(=O)c1ccc2c([C]3CC3)c[nH]c2c1 + [H]", "enthalpy_of_homolysis_kj_per_mol": 408.2}
{"bond": "C-H", "radicals_formed": "COC(=O)c1ccc2c(C3[CH]C3)c[nH]c2c1 + [H]", "enthalpy_of_homolysis_kj_per_mol": 454.9}
{"bond": "C-H", "radicals_formed": "COC(=O)c1ccc2c(C3CC3)[c][nH]c2c1 + [H]", "enthalpy_of_homolysis_kj_per_mol": 498.6}
{"bond": "N-H", "radicals_formed": "COC(=O)c1ccc2c(c1)[N]C=C2C1CC1 + [H]", "enthalpy_of_homolysis_kj_per_mol": 373.4}
{"bond": "C-H", "radicals_formed": "COC(=O)c1[c]c2[nH]cc(C3CC3)c2cc1 + [H]", "enthalpy_of_homolysis_kj_per_mol": 479.0}

COC(=O)c1ccc2c(C=O)c[nH]c2c1:

{"bond": "C-O", "radicals_formed": "[CH3] + [O]C(=O)c1ccc2c(C=O)c[nH]c2c1", "enthalpy_of_homolysis_kj_per_mol": 365.8}
{"bond": "C-O", "radicals_formed": "C[O] + O=[C]c1ccc2c(C=O)c[nH]c2c1", "enthalpy_of_homolysis_kj_per_mol": 420.5}
{"bond": "C-C", "radicals_formed": "CO[C]=O + O=Cc1c[nH]c2c[c]ccc12", "enthalpy_of_homolysis_kj_per_mol": 454.9}
{"bond": "C-C", "radicals_formed": "COC(=O)c1ccc2[c]c[nH]c2c1 + [CH]=O", "enthalpy_of_homolysis_kj_per_mol": 453.5}
{"bond": "C-H", "radicals_formed": "[CH2]OC(=O)c1ccc2c(C=O)c[nH]c2c1 + [H]", "enthalpy_of_homolysis_kj_per_mol": 416.2}
{"bond": "C-H", "radicals_formed": "COC(=O)c1[c]cc2c(C=O)c[nH]c2c1 + [H]", "enthalpy_of_homolysis_kj_per_mol": 476.9}
{"bond": "C-H", "radicals_formed": "COC(=O)c1c[c]c2c(C=O)c[nH]c2c1 + [H]", "enthalpy_of_homolysis_kj_per_mol": 480.5}
{"bond": "C-H", "radicals_formed": "COC(=O)c1ccc2c([C]=O)c[nH]c2c1 + [H]", "enthalpy_of_homolysis_kj_per_mol": 377.0}
{"bond": "C-H", "radicals_formed": "COC(=O)c1ccc2c(C=O)[c][nH]c2c1 + [H]", "enthalpy_of_homolysis_kj_per_mol": 499.9}
{"bond": "N-H", "radicals_formed": "COC(=O)c1ccc2c(c1)[N]C=C2C=O + [H]", "enthalpy_of_homolysis_kj_per_mol": 401.0}
{"bond": "C-H", "radicals_formed": "COC(=O)c1[c]c2[nH]cc(C=O)c2cc1 + [H]", "enthalpy_of_homolysis_kj_per_mol": 481.0}

COC(=O)c1ccc2c(CN)c[nH]c2c1:

{"bond": "C-O", "radicals_formed": "[CH3] + NCc1c[nH]c2cc(C([O])=O)ccc12", "enthalpy_of_homolysis_kj_per_mol": 362.0}
{"bond": "C-O", "radicals_formed": "C[O] + NCc1c[nH]c2cc([C]=O)ccc12", "enthalpy_of_homolysis_kj_per_mol": 417.4}
{"bond": "C-C", "radicals_formed": "CO[C]=O + NCc1c[nH]c2c[c]ccc12", "enthalpy_of_homolysis_kj_per_mol": 456.5}
{"bond": "C-C", "radicals_formed": "COC(=O)c1ccc2[c]c[nH]c2c1 + [CH2]N", "enthalpy_of_homolysis_kj_per_mol": 429.7}
{"bond": "C-N", "radicals_formed": "[CH2]c1c[nH]c2cc(C(=O)OC)ccc12 + [NH2]", "enthalpy_of_homolysis_kj_per_mol": 305.4}
{"bond": "C-H", "radicals_formed": "[CH2]OC(=O)c1ccc2c(CN)c[nH]c2c1 + [H]", "enthalpy_of_homolysis_kj_per_mol": 414.3}
{"bond": "C-H", "radicals_formed": "COC(=O)c1[c]cc2c(CN)c[nH]c2c1 + [H]", "enthalpy_of_homolysis_kj_per_mol": 476.6}
{"bond": "C-H", "radicals_formed": "COC(=O)c1c[c]c2c(CN)c[nH]c2c1 + [H]", "enthalpy_of_homolysis_kj_per_mol": 472.1}
{"bond": "C-H", "radicals_formed": "COC(=O)c1ccc2c([CH]N)c[nH]c2c1 + [H]", "enthalpy_of_homolysis_kj_per_mol": 343.3}
{"bond": "N-H", "radicals_formed": "COC(=O)c1ccc2c(C[NH])c[nH]c2c1 + [H]", "enthalpy_of_homolysis_kj_per_mol": 419.9}
{"bond": "C-H", "radicals_formed": "COC(=O)c1ccc2c(CN)[c][nH]c2c1 + [H]", "enthalpy_of_homolysis_kj_per_mol": 498.1}
{"bond": "N-H", "radicals_formed": "COC(=O)c1ccc2c(c1)[N]C=C2CN + [H]", "enthalpy_of_homolysis_kj_per_mol": 384.4}
{"bond": "C-H", "radicals_formed": "COC(=O)c1[c]c2[nH]cc(CN)c2cc1 + [H]", "enthalpy_of_homolysis_kj_per_mol": 479.0}

COC(=O)c1ccc2c(N(C)C)c[nH]c2c1:

{"bond": "C-O", "radicals_formed": "[CH3] + CN(C)c1c[nH]c2cc(C([O])=O)ccc12", "enthalpy_of_homolysis_kj_per_mol": 362.8}
{"bond": "C-O", "radicals_formed": "C[O] + CN(C)c1c[nH]c2cc([C]=O)ccc12", "enthalpy_of_homolysis_kj_per_mol": 417.7}
{"bond": "C-C", "radicals_formed": "CO[C]=O + CN(C)c1c[nH]c2c[c]ccc12", "enthalpy_of_homolysis_kj_per_mol": 456.8}
{"bond": "C-N", "radicals_formed": "COC(=O)c1ccc2[c]c[nH]c2c1 + C[N]C", "enthalpy_of_homolysis_kj_per_mol": 417.3}
{"bond": "C-N", "radicals_formed": "C[N]c1c[nH]c2cc(C(=O)OC)ccc12 + [CH3]", "enthalpy_of_homolysis_kj_per_mol": 272.2}
{"bond": "C-H", "radicals_formed": "[CH2]OC(=O)c1ccc2c(N(C)C)c[nH]c2c1 + [H]", "enthalpy_of_homolysis_kj_per_mol": 413.7}
{"bond": "C-H", "radicals_formed": "COC(=O)c1[c]cc2c(N(C)C)c[nH]c2c1 + [H]", "enthalpy_of_homolysis_kj_per_mol": 476.8}
{"bond": "C-H", "radicals_formed": "COC(=O)c1c[c]c2c(N(C)C)c[nH]c2c1 + [H]", "enthalpy_of_homolysis_kj_per_mol": 471.1}
{"bond": "C-H", "radicals_formed": "[CH2]N(C)c1c[nH]c2cc(C(=O)OC)ccc12 + [H]", "enthalpy_of_homolysis_kj_per_mol": 385.2}
{"bond": "C-H", "radicals_formed": "COC(=O)c1ccc2c(N(C)C)[c][nH]c2c1 + [H]", "enthalpy_of_homolysis_kj_per_mol": 460.3}
{"bond": "N-H", "radicals_formed": "COC(=O)c1ccc2c(c1)[N]C=C2N(C)C + [H]", "enthalpy_of_homolysis_kj_per_mol": 337.5}
{"bond": "C-H", "radicals_formed": "COC(=O)c1[c]c2[nH]cc(N(C)C)c2cc1 + [H]", "enthalpy_of_homolysis_kj_per_mol": 479.2}

COC(=O)c1ccc2c(NC(C)=O)c[nH]c2c1:

{"bond": "C-O", "radicals_formed": "[CH3] + CC(=O)Nc1c[nH]c2cc(C([O])=O)ccc12", "enthalpy_of_homolysis_kj_per_mol": 364.3}
{"bond": "C-O", "radicals_formed": "C[O] + CC(=O)Nc1c[nH]c2cc([C]=O)ccc12", "enthalpy_of_homolysis_kj_per_mol": 418.6}
{"bond": "C-C", "radicals_formed": "CO[C]=O + CC(=O)Nc1c[nH]c2c[c]ccc12", "enthalpy_of_homolysis_kj_per_mol": 456.9}
{"bond": "C-N", "radicals_formed": "COC(=O)c1ccc2[c]c[nH]c2c1 + CC([NH])=O", "enthalpy_of_homolysis_kj_per_mol": 486.8}
{"bond": "C-N", "radicals_formed": "COC(=O)c1ccc2c([NH])c[nH]c2c1 + C[C]=O", "enthalpy_of_homolysis_kj_per_mol": 334.3}
{"bond": "C-C", "radicals_formed": "COC(=O)c1ccc2c(N[C]=O)c[nH]c2c1 + [CH3]", "enthalpy_of_homolysis_kj_per_mol": 373.6}
{"bond": "C-H", "radicals_formed": "[CH2]OC(=O)c1ccc2c(NC(C)=O)c[nH]c2c1 + [H]", "enthalpy_of_homolysis_kj_per_mol": 414.2}
{"bond": "C-H", "radicals_formed": "COC(=O)c1[c]cc2c(NC(C)=O)c[nH]c2c1 + [H]", "enthalpy_of_homolysis_kj_per_mol": 477.8}
{"bond": "C-H", "radicals_formed": "COC(=O)c1c[c]c2c(NC(C)=O)c[nH]c2c1 + [H]", "enthalpy_of_homolysis_kj_per_mol": 471.3}
{"bond": "N-H", "radicals_formed": "COC(=O)c1ccc2c([N]C(C)=O)c[nH]c2c1 + [H]", "enthalpy_of_homolysis_kj_per_mol": 374.4}
{"bond": "C-H", "radicals_formed": "[CH2]C(=O)Nc1c[nH]c2cc(C(=O)OC)ccc12 + [H]", "enthalpy_of_homolysis_kj_per_mol": 408.0}
{"bond": "C-H", "radicals_formed": "COC(=O)c1ccc2c(NC(C)=O)[c][nH]c2c1 + [H]", "enthalpy_of_homolysis_kj_per_mol": 491.0}
{"bond": "N-H", "radicals_formed": "COC(=O)c1ccc2c(c1)[N]C=C2NC(C)=O + [H]", "enthalpy_of_homolysis_kj_per_mol": 364.0}
{"bond": "C-H", "radicals_formed": "COC(=O)c1[c]c2[nH]cc(NC(C)=O)c2cc1 + [H]", "enthalpy_of_homolysis_kj_per_mol": 480.1}

COC(=O)c1ccc2c(O)c[nH]c2c1:

{"bond": "C-O", "radicals_formed": "[CH3] + [O]C(=O)c1ccc2c(O)c[nH]c2c1", "enthalpy_of_homolysis_kj_per_mol": 364.3}
{"bond": "C-O", "radicals_formed": "C[O] + O=[C]c1ccc2c(O)c[nH]c2c1", "enthalpy_of_homolysis_kj_per_mol": 418.3}
{"bond": "C-C", "radicals_formed": "CO[C]=O + Oc1c[nH]c2c[c]ccc12", "enthalpy_of_homolysis_kj_per_mol": 456.9}
{"bond": "C-O", "radicals_formed": "COC(=O)c1ccc2[c]c[nH]c2c1 + [OH]", "enthalpy_of_homolysis_kj_per_mol": 472.2}
{"bond": "C-H", "radicals_formed": "[CH2]OC(=O)c1ccc2c(O)c[nH]c2c1 + [H]", "enthalpy_of_homolysis_kj_per_mol": 414.1}
{"bond": "C-H", "radicals_formed": "COC(=O)c1c[c]c2c(O)c[nH]c2c1 + [H]", "enthalpy_of_homolysis_kj_per_mol": 472.1}
{"bond": "O-H", "radicals_formed": "COC(=O)c1ccc2c([O])c[nH]c2c1 + [H]", "enthalpy_of_homolysis_kj_per_mol": 317.3}
{"bond": "C-H", "radicals_formed": "COC(=O)c1ccc2c(O)[c][nH]c2c1 + [H]", "enthalpy_of_homolysis_kj_per_mol": 473.7}
{"bond": "N-H", "radicals_formed": "COC(=O)c1ccc2c(c1)[N]C=C2O + [H]", "enthalpy_of_homolysis_kj_per_mol": 354.4}
{"bond": "C-H", "radicals_formed": "COC(=O)c1[c]c2[nH]cc(O)c2cc1 + [H]", "enthalpy_of_homolysis_kj_per_mol": 479.8}